# Reaction enthalpies from bond strengths (computed, gas phase, 298.15 K, bond dissociation enthalpies in kJ/mol, from a machine-learned potential, ±2 kJ/mol)

O=CC=COC(F)(F)F + hydrogen peroxide, OO -> formic acid, O=CO + OC=COC(F)(F)F: ΔH -297.4 kJ/mol
  broken: C-C in O=CC=COC(F)(F)F 417.8, O-O in hydrogen peroxide, OO 209.5
  formed: C-O in formic acid, O=CO 456.8, C-O in OC=COC(F)(F)F 467.9

N#CC1CCCC1C1CC1 + water, O -> N#CC1(O)CCCC1C1CC1 + hydrogen, [H][H]: ΔH 80.3 kJ/mol
  broken: C-H in N#CC1CCCC1C1CC1 369.2, O-H in water, O 496.4
  formed: C-O in N#CC1(O)CCCC1C1CC1 349.9, H-H in hydrogen, [H][H] 435.4

N#CC(O)CCN + hydrogen sulfide, S -> NCS + CC(O)C#N: ΔH 28.4 kJ/mol
  broken: C-C in N#CC(O)CCN 370.7, S-H in hydrogen sulfide, S 380.5
  formed: C-S in NCS 288.9, C-H in CC(O)C#N 433.9

NC(=O)c1ccc(Cc2ccccc2)o1 + chlorine, ClCl -> NC(=O)c1oc(Cc2ccccc2)cc1Cl + hydrogen chloride, Cl: ΔH -102.7 kJ/mol
  broken: C-H in NC(=O)c1ccc(Cc2ccccc2)o1 506.6, Cl-Cl in chlorine, ClCl 242.0
  formed: C-Cl in NC(=O)c1oc(Cc2ccccc2)cc1Cl 420.2, H-Cl in hydrogen chloride, Cl 431.1

Nc1cncc(C2CC2)c1 + water, O -> Oc1cncc(C2CC2)c1 + ammonia, N: ΔH 17.4 kJ/mol
  broken: C-N in Nc1cncc(C2CC2)c1 434.8, O-H in water, O 496.4
  formed: C-O in Oc1cncc(C2CC2)c1 465.2, N-H in ammonia, N 448.6